**Tautomeric equilibria, computed (isolated molecules, 298.15 K, machine-learned potential, ±0.016 eV)**

| tautomer A | tautomer B | ΔH (A to B) (eV) | ΔG (A to B) (eV) |
| --- | --- | --- | --- |
| OCc1ccc(S)cn1 | OCC1=NCC(=S)C=C1 | 0.985 | 1.010 |
| O=CC1CCCOC1 | OC=C1CCCOC1 | 0.361 | 0.359 |
| C=CC=CC(=O)CCl | C=CC=CC(O)=CCl | 0.376 | 0.399 |
| CP(C)CC(=O)C=[N+]=[N-] | CP(C)C=C(O)C=[N+]=[N-] | 0.500 | 0.495 |
| COCC(=O)N(C)CO | COC=C(O)N(C)CO | 0.959 | 0.956 |
| CC(=O)NCCF | CC(O)=NCCF | 0.568 | 0.593 |
| CC(=O)NCCF | C=C(O)NCCF | 1.079 | 1.121 |
| CC(=O)OOCC1CO1 | C=C(O)OOCC1CO1 | 1.098 | 1.093 |
| CP(C)C=CC(N)=O | CP(C)C=CC(=N)O | 0.464 | 0.499 |
| CCN(C)C(=O)CO | CCN(C)C(O)C=O | 0.811 | 0.831 |
| CCN(C)C(=O)CO | CCN(C)C(O)=CO | 1.121 | 1.141 |
| CC(=O)CCC(N)O | C=C(O)CCC(N)O | 0.474 | 0.501 |
| CC(=O)CCC(N)O | CC(O)=CCC(N)O | 0.289 | 0.320 |
| CSc1ccc(O)cc1 | CSC1=CCC(=O)C=C1 | 0.766 | 0.738 |
| C=CCC(=O)NC | C=CCC(O)=NC | 0.563 | 0.605 |
| C=CCC(=O)NC | C=CC=C(O)NC | 0.788 | 0.832 |